**Conformers, computed (isolated molecules, atoms numbered as in the SMILES, hydrogens last, from a machine-learned potential, ±0.1 kcal/mol)**

**O=C(Nc1cc(C(F)(F)F)[nH]n1)N[C@@H]1CC[C@@H]2OCCC[C@H]21**

| conformer | shape | relative energy (kcal/mol) |
| --- | --- | --- |
| 1 | O1-C2-N3-C4 -174°; C2-N3-C4-C5 173°; C5-C6-C7-F8 27°; O1-C2-N13-C14 4°; C2-N13-C14-C15 -153°; C16 on C17 equatorial; C14 on C22 equatorial; hydrogen bond N13-H···N12 1.97 Å | 0.00 |
| 2 | O1-C2-N3-C4 -179°; C2-N3-C4-C5 178°; C5-C6-C7-F8 74°; O1-C2-N13-C14 -2°; C2-N13-C14-C15 -85°; C16 on C17 equatorial; C14 on C22 equatorial; hydrogen bond N13-H···N12 1.97 Å | 0.20 |
| 3 | O1-C2-N3-C4 0°; C2-N3-C4-C5 -6°; C5-C6-C7-F8 -75°; O1-C2-N13-C14 10°; C2-N13-C14-C15 -157°; C16 on C17 equatorial; C14 on C22 equatorial | 1.42 |
| 4 | O1-C2-N3-C4 6°; C2-N3-C4-C5 -9°; C5-C6-C7-F8 168°; O1-C2-N13-C14 -167°; C2-N13-C14-C15 -166°; C16 on C17 equatorial; C14 on C22 equatorial | 2.52 |
| 5 | O1-C2-N3-C4 179°; C2-N3-C4-C5 -41°; C5-C6-C7-F8 165°; O1-C2-N13-C14 8°; C2-N13-C14-C15 -157°; C16 on C17 equatorial; C14 on C22 equatorial | 3.15 |

**O=C(Nc1cc(COc2ccccc2)[nH]n1)Nc1ncc[nH]1**

| conformer | shape | relative energy (kcal/mol) |
| --- | --- | --- |
| 1 | O1-C2-N3-C4 180°; C2-N3-C4-C5 177°; C5-C6-C7-O8 -160°; C6-C7-O8-C9 76°; C7-O8-C9-C10 -6°; hydrogen bond N17-H···N16 1.93 Å; hydrogen bond N22-H···O1 2.03 Å | 0.00 |
| 2 | O1-C2-N3-C4 -179°; C2-N3-C4-C5 179°; C5-C6-C7-O8 163°; C6-C7-O8-C9 177°; C7-O8-C9-C10 -179°; hydrogen bond N17-H···N16 1.92 Å; hydrogen bond N22-H···O1 2.03 Å | 0.18 |
| 3 | O1-C2-N3-C4 -180°; C2-N3-C4-C5 179°; C5-C6-C7-O8 29°; C6-C7-O8-C9 73°; C7-O8-C9-C10 -2°; hydrogen bond N17-H···N16 1.92 Å; hydrogen bond N22-H···O1 2.03 Å | 1.71 |
| 4 | O1-C2-N3-C4 -2°; C2-N3-C4-C5 2°; C5-C6-C7-O8 -154°; C6-C7-O8-C9 75°; C7-O8-C9-C10 -4°; hydrogen bond N22-H···O1 2.05 Å | 2.58 |
| 5 | O1-C2-N3-C4 -2°; C2-N3-C4-C5 2°; C5-C6-C7-O8 -157°; C6-C7-O8-C9 -179°; C7-O8-C9-C10 -1°; hydrogen bond N22-H···O1 2.05 Å | 2.99 |